Computed bonds broken and formed (gas phase, 298.15 K, bond dissociation enthalpies in kJ/mol, from a machine-learned potential, ±2 kJ/mol)

FC(F)(F)OC(=S)CBr + N -> NCBr + FC(F)(F)OC=S; broken C-C in FC(F)(F)OC(=S)CBr 356.6, N-H in N 448.6; formed C-N in NCBr 377.2, C-H in FC(F)(F)OC=S 398.5; ΔH 805.2 - 775.7 = 29.5 kJ/mol